Conformers (calculated, gas phase, atoms numbered as in the SMILES, hydrogens last, ±0.1 kcal/mol)

**CN(C)[C@]12CCOC[C@@H]1C[C@@H]2CO**

conformer: shape, energy above the lowest (kcal/mol)
1: C1-N2-C4-C5 94°; C10-C11-C12-O13 -44°; C11-C12-O13-H32 -37°; N2 on C4 axial; C11 on C4 equatorial; C10 on C9 equatorial; hydrogen bond O13-H···N2 1.92 Å, 0.00
2: C1-N2-C4-C5 158°; C10-C11-C12-O13 69°; C11-C12-O13-H32 -59°; N2 on C4 axial; C11 on C4 equatorial; C10 on C9 equatorial, 0.69
3: C1-N2-C4-C5 -52°; C10-C11-C12-O13 -46°; C11-C12-O13-H32 -32°; hydrogen bond O13-H···N2 1.94 Å, 0.94
4: C1-N2-C4-C5 -46°; C10-C11-C12-O13 -179°; C11-C12-O13-H32 -62°; N2 on C4 axial; C11 on C4 equatorial; C10 on C9 equatorial, 1.51
5: C1-N2-C4-C5 156°; C10-C11-C12-O13 -43°; C11-C12-O13-H32 174°; N2 on C4 axial; C11 on C4 equatorial; C10 on C9 equatorial, 1.60

**CN(C)[C@]12CCS[C@@H](Br)[C@H]1CCCC[C@H]2O**

1: C1-N2-C4-C5 -41°; C14-C15-O16-H38 -47°; N2 on C4 axial; C15 on C4 equatorial; Br9 on C8 equatorial; C11 on C10 axial, 0.00
2: C1-N2-C4-C5 163°; C14-C15-O16-H38 171°; N2 on C4 axial; C15 on C4 equatorial; Br9 on C8 equatorial; C11 on C10 axial; hydrogen bond O16-H···N2 2.03 Å, 0.50
3: C1-N2-C4-C5 -40°; C14-C15-O16-H38 -170°; N2 on C4 axial; C15 on C4 equatorial; Br9 on C8 equatorial; C11 on C10 axial, 0.71
4: C1-N2-C4-C5 -178°; C14-C15-O16-H38 -51°, 3.23

**CN(C)[C@]12CCS[C@@H](Br)[C@H]1CCCC[C@@H]2O**

1: C1-N2-C4-C5 -172°; C14-C15-O16-H38 59°; N2 on C4 axial; C15 on C4 equatorial; Br9 on C8 equatorial; C11 on C10 axial, 0.00
2: C1-N2-C4-C5 20°; C14-C15-O16-H38 -100°; N2 on C4 axial; C15 on C4 equatorial; Br9 on C8 equatorial; C11 on C10 axial; hydrogen bond O16-H···N2 1.90 Å, 0.99
3: C1-N2-C4-C5 -41°; C14-C15-O16-H38 54°; N2 on C4 axial; C15 on C4 equatorial; Br9 on C8 equatorial; C11 on C10 axial, 4.26
4: C1-N2-C4-C5 -167°; C14-C15-O16-H38 -114°; hydrogen bond O16-H···N2 2.01 Å, 4.75
5: C1-N2-C4-C5 67°; C14-C15-O16-H38 61°, 5.84

**CN(C)[C@]12CN[C@H]1[C@H](C=O)CC[C@H](S(C)(=O)=O)N2**

1: C1-N2-C4-C5 166°; C7-C8-C9-O10 -129°; C12-C13-S14-C15 176°, 0.00
2: C1-N2-C4-C5 167°; C7-C8-C9-O10 -135°; C12-C13-S14-C15 -53°; hydrogen bond N18-H···O16 2.18 Å, 0.65
3: C1-N2-C4-C5 -61°; C7-C8-C9-O10 -144°; C12-C13-S14-C15 176°, 1.39
4: C1-N2-C4-C5 166°; C7-C8-C9-O10 37°; C12-C13-S14-C15 -55°; hydrogen bond N18-H···O16 2.21 Å, 1.66